Bond strengths of CCc1c[nH]c2cc(S)ccc12, computed (gas phase, 298.15 K, ±0.5 kcal/mol):

bond,radicals formed,bond dissociation enthalpy (kcal/mol)
C-H,CCc1[c][nH]c2cc(S)ccc12 + [H] (hydrogen atom),119.2
C-H,CCc1c[nH]c2[c]c(S)ccc12 + [H] (hydrogen atom),113.7
C-H,CCc1c[nH]c2cc(S)[c]cc12 + [H] (hydrogen atom),113.2
C-H,CCc1c[nH]c2cc(S)c[c]c12 + [H] (hydrogen atom),112.7
C-C,[CH2]C (ethyl radical) + Sc1ccc2[c]c[nH]c2c1,109.5
C-H,[CH2]Cc1c[nH]c2cc(S)ccc12 + [H] (hydrogen atom),101.4
N-H,CCC1=C[N]c2cc(S)ccc21 + [H] (hydrogen atom),88.7
C-H,C[CH]c1c[nH]c2cc(S)ccc12 + [H] (hydrogen atom),88.1
C-S,CCc1c[nH]c2c[c]ccc12 + [SH] (sulfanyl radical),87.8
S-H,CCc1c[nH]c2cc([S])ccc12 + [H] (hydrogen atom),77.5
C-C,[CH3] (methyl radical) + [CH2]c1c[nH]c2cc(S)ccc12,77.0